## Calculated deprotonation enthalpies (isolated molecules, 298.15 K, ±0.5 kcal/mol)

### CS(=O)(=O)NCN

| ion formed | atom | deprotonation enthalpy (kcal/mol) |
| --- | --- | --- |
| CS(=O)(=O)[N-]CN | N | 344.2 |
| [CH2-]S(=O)(=O)NCN | C | 365.4 |

### CS(=O)(=O)NCS

| ion formed | atom | deprotonation enthalpy (kcal/mol) |
| --- | --- | --- |
| CS(=O)(=O)NC[S-] | S | 335.0 |
| CS(=O)(=O)[N-]CS | N | 339.5 |
| [CH2-]S(=O)(=O)NCS | C | 360.6 |

### CSCNS(=O)(=O)CC(=O)O

| ion formed | atom | deprotonation enthalpy (kcal/mol) |
| --- | --- | --- |
| CSCNS(=O)(=O)CC(=O)[O-] | O | 321.4 |
| CSCNS(=O)(=O)[CH-]C(=O)O | C | 335.4 |
| CSC[N-]S(=O)(=O)CC(=O)O | N | 336.4 |

### CSCNS(=O)(=O)CC(C)(C)C

| ion formed | atom | deprotonation enthalpy (kcal/mol) |
| --- | --- | --- |
| CSC[N-]S(=O)(=O)CC(C)(C)C | N | 340.0 |
| CSCNS(=O)(=O)[CH-]C(C)(C)C | C | 363.5 |